Electron affinities of radicals (calculated, isolated molecules, 298.15 K, machine-learned potential, ±0.5 kcal/mol)

radical: anion; electron affinity (kcal/mol)
- CSC1=CC(N(C)C)=N[N]1: CSc1cc(N(C)C)n[n-]1; 51.7
- CSC1=CC(C)=N[N]1: CSc1cc(C)n[n-]1; 59.1
- CSC1=N[N]C(C2CC2)=C1: CSc1cc(C2CC2)[n-]n1; 59.9
- CSC1=N[N]C(F)=C1: CSc1cc(F)[n-]n1; 66.9